Bond lengths and angles (calculated, gas phase, atoms numbered as in the SMILES, hydrogens last)

**C#CC/C(=N/Cc1ccc(F)cc1)OC**

bond: length (Å)
C1#C2: 1.205
C2-C3: 1.463
C3-C4: 1.510
C4=N5: 1.265
N5-C6: 1.454
C6-C7: 1.508
C7:C8: 1.394
C8:C9: 1.390
C9:C10: 1.383
C10-F11: 1.346
C10:C12: 1.381
C12:C13: 1.392
C4-O14: 1.356
O14-C15: 1.426
C13:C7: 1.392

angle: value (degrees)
C1-C2-C3: 179.5
C2-C3-C4: 112.7
C3-C4-N5: 119.5
C3-C4-O14: 119.3
N5-C4-O14: 121.1
C4-N5-C6: 117.0
N5-C6-C7: 111.9
C6-C7-C8: 119.3
C6-C7-C13: 121.8
C8-C7-C13: 118.8
C7-C8-C9: 121.2
C8-C9-C10: 118.3
C9-C10-F11: 118.8
C9-C10-C12: 122.2

**C[C@H](c1nnc[nH]1)[C@H]1[C@@H]2CC[C@@H]([N+](=O)[O-])[C@@H](N)[C@@H]2CCN1CN**

bond: length (Å)
C1-C2: 1.528
C2-C3: 1.493
C3:N4: 1.310
N4:N5: 1.385
N5:C6: 1.307
C6:N7: 1.358
C2-C8: 1.553
C8-C9: 1.547
C9-C10: 1.530
C10-C11: 1.522
C11-C12: 1.526
C12-N13: 1.509
N13=O14: 1.221
N13-O15: 1.224
C12-C16: 1.536
C16-N17: 1.457
C16-C18: 1.538
C18-C19: 1.522
C19-C20: 1.511
C20-N21: 1.465
N21-C22: 1.452
C22-N23: 1.470
N7:C3: 1.357
N21-C8: 1.481
C18-C9: 1.538

angle: value (degrees)
C1-C2-C3: 112.0
C1-C2-C8: 114.2
C3-C2-C8: 112.6
C2-C3-N4: 127.8
C2-C3-N7: 121.8
N4-C3-N7: 110.3
C3-N4-N5: 107.2
N4-N5-C6: 106.9
N5-C6-N7: 110.7
C6-N7-C3: 104.9
C2-C8-C9: 113.2
C2-C8-N21: 111.0
C9-C8-N21: 108.1
C8-C9-C10: 115.7

**C=C(/C=C\c1ccncc1)OC(C)=O**

bond: length (Å)
C1=C2: 1.334
C2-C3: 1.458
C3=C4: 1.342
C4-C5: 1.473
C5:C6: 1.394
C6:C7: 1.388
C7:N8: 1.337
N8:C9: 1.336
C9:C10: 1.389
C2-O11: 1.393
O11-C12: 1.366
C12-C13: 1.496
C12=O14: 1.198
C10:C5: 1.394

angle: value (degrees)
C1-C2-C3: 123.3
C1-C2-O11: 117.9
C3-C2-O11: 118.7
C2-C3-C4: 129.1
C3-C4-C5: 128.2
C4-C5-C6: 122.4
C4-C5-C10: 120.4
C6-C5-C10: 117.1
C5-C6-C7: 119.2
C6-C7-N8: 124.0
C7-N8-C9: 116.6
N8-C9-C10: 123.8
C9-C10-C5: 119.3
C2-O11-C12: 116.1

**COCC[C@H](O)c1ccc(OC)cc1**

bond: length (Å)
C1-O2: 1.411
O2-C3: 1.421
C3-C4: 1.513
C4-C5: 1.535
C5-O6: 1.414
C5-C7: 1.516
C7:C8: 1.399
C8:C9: 1.383
C9:C10: 1.397
C10-O11: 1.361
O11-C12: 1.413
C10:C13: 1.390
C13:C14: 1.397
C14:C7: 1.385

angle: value (degrees)
C1-O2-C3: 111.7
O2-C3-C4: 109.0
C3-C4-C5: 113.6
C4-C5-O6: 111.1
C4-C5-C7: 111.1
O6-C5-C7: 112.8
C5-C7-C8: 119.8
C5-C7-C14: 122.0
C8-C7-C14: 118.1
C7-C8-C9: 121.3
C8-C9-C10: 119.9
C9-C10-O11: 115.7
C9-C10-C13: 119.6
O11-C10-C13: 124.6

**CS(=O)(=O)[C@H]1CN(Cc2ccccc2)CCO1**

bond: length (Å)
C1-S2: 1.768
S2=O3: 1.437
S2=O4: 1.434
S2-C5: 1.820
C5-C6: 1.519
C6-N7: 1.447
N7-C8: 1.454
C8-C9: 1.506
C9:C10: 1.396
C10:C11: 1.389
C11:C12: 1.393
C12:C13: 1.389
C13:C14: 1.393
N7-C15: 1.454
C15-C16: 1.510
C16-O17: 1.437
O17-C5: 1.397
C14:C9: 1.391

angle: value (degrees)
C1-S2-O3: 108.7
C1-S2-O4: 107.4
C1-S2-C5: 101.3
O3-S2-O4: 120.2
O3-S2-C5: 106.4
O4-S2-C5: 111.1
S2-C5-C6: 111.2
S2-C5-O17: 111.5
C6-C5-O17: 114.5
C5-C6-N7: 110.5
C6-N7-C8: 111.1
C6-N7-C15: 109.0
C8-N7-C15: 112.1
N7-C8-C9: 111.8